Calculated enthalpies of isomers (isolated molecules, 298.15 K):

**C9H14F3N3O4 (±0.04 eV)**

isomer: enthalpy above the lowest of these (eV)
N[C@@]1(/C=N/O)CNCC[C@]1(O)C(=O)OCC(F)(F)F: 0.000
CN(C)[C@@H](NO)C(=O)[C@]1(N)C[C@H]1C(=O)OC(F)(F)F: 1.075
CN(C(N)=O)[C@@H]1[C@@H](CO)CC[C@@]1([N+](=O)[O-])C(F)(F)F: 0.542

**C5H8BN3O3 (±0.01 eV)**

N[C@@H]1C[C@H](B(O)O)c2nnoc21: 0.019
N[C@@H]1C[C@@H](B(O)O)c2nnoc21: 0.000

**C11H14N8O3S (±0.014 eV)**

C[C@@H](c1cnc(S(C)(=O)=O)[nH]1)[C@@](C)(c1cn[nH]n1)c1nnon1: 0.000
C[C@@H](c1cnc(S(C)(=O)=O)[nH]1)[C@](C)(c1cn[nH]n1)c1nnon1: 0.003

**C6H11N3O2S (±0.02 eV)**

CN(C)c1c[nH]c(S(C)(=O)=O)n1: 0.144
CN(C)c1cc(S(C)(=O)=O)[nH]n1: 0.639
N#CCS(=O)(=O)C1NCCCN1: 0.442
CS(=O)(=O)N1CCN(C#N)CC1: 0.315
CN(C)c1nc(S(C)(=O)=O)c[nH]1: 0.000
CN(C)c1cc(S(C)(=O)=O)n[nH]1: 0.738
COC[C@@H](CNO)c1nncs1: 2.210
Cc1snc(NCCO)c1NO: 1.217

**C4H7NO2S (±0.008 eV)**

COC(=O)[C@@H]1C[N@@]1S: 0.039
COC(=O)[C@@H]1C[N@]1S: 0.000

**C19H25N3O (±0.04 eV)**

CC(=O)NCC(C)(C)c1cc(N)c(Cc2cccc(C)c2)cn1: 0.000
c1cncc(CCCc2ccccc2CN[C@@H]2CCOCN2)c1: 1.862
c1cc2ccc(OC[C@@H]3CN[C@H]4CCCCCC[C@@H]34)cc2nn1: 2.790

**C11H14NO2P (±0.011 eV)**

C/C(=C\P(C)C)c1ccc([N+](=O)[O-])cc1: 0.000
C/C(=C/P(C)C)c1ccc([N+](=O)[O-])cc1: 0.043

**C10H17NO3 (±0.03 eV)**

C=C[C@@H](NC(C)=O)OC/C=C/COC: 0.241
C=C[C@@H](OC/C=C/CC(=O)O)N(C)C: 0.000
C=C[C@@H](OC/C=C/C(C)(C)C)[N+](=O)[O-]: 2.489
C=C[C@@H](COC)OC/C=C\NC(C)=O: 0.154